**Interaction energies (calculated, isolated molecules, molecules kept rigid in the shapes that they have in contact, zero with the same shapes far apart, from a machine-learned potential, ±0.1 kcal/mol)**

**C=C=C[C@@H]1CO1 and ClC(Cl)Cl (chloroform), C···Cl**

distance (Å),energy (kcal/mol)
3.36,-2.4
3.56,-5.2
3.76,-5.8
3.96,-5.5
4.16,-4.8
4.46,-3.7
4.76,-2.8
5.26,-1.7
5.76,-1.1
6.76,-0.5
7.76,-0.3
9.76,-0.1

**O=C=CC=O and Cc1ccccc1 (toluene), C···C**

distance (Å),energy (kcal/mol)
2.80,-2.5
3.00,-5.0
3.20,-5.6
3.40,-5.2
3.60,-4.6
3.90,-3.5
4.20,-2.6
4.70,-1.6
5.20,-1.0
6.20,-0.4
7.20,-0.2
9.20,-0.1

**C=C/C=C/C and CC(C)=O (acetone), C···C**

distance (Å),energy (kcal/mol)
2.97,-2.1
3.17,-4.1
3.37,-4.6
3.57,-4.3
3.77,-3.8
4.07,-2.9
4.37,-2.2
4.87,-1.4
5.37,-0.9
6.37,-0.4
7.37,-0.2
9.37,-0.1

**C=C[SiH2]OCCl and CC#N (acetonitrile), Si···C**

distance (Å),energy (kcal/mol)
3.31,-2.9
3.51,-4.5
3.71,-4.9
3.91,-4.6
4.11,-4.1
4.41,-3.3
4.71,-2.6
5.21,-1.7
5.71,-1.1
6.71,-0.5
7.71,-0.3
9.71,-0.1

**C[C@@H](N)CF and N#Cc1ccccc1 (benzonitrile), N···N**

distance (Å),energy (kcal/mol)
2.94,-2.8
3.14,-4.5
3.34,-5.0
3.54,-4.7
3.74,-4.2
4.04,-3.4
4.34,-2.7
4.84,-1.8
5.34,-1.2
6.34,-0.6
7.34,-0.3
9.34,-0.1

**O (water) and C#C (acetylene), O···H**

distance (Å),energy (kcal/mol)
1.79,-0.8
1.99,-2.5
2.19,-2.9
2.39,-2.8
2.59,-2.4
2.89,-1.8
3.19,-1.4
3.69,-0.9
4.19,-0.6
5.19,-0.3
6.19,-0.1
8.19,-0.1